Bond dissociation enthalpies, calculated (isolated molecules, 298.15 K, ±2 kJ/mol)

**C=C(C)CC(O)=NC**

| bond | radicals formed | bond dissociation enthalpy (kJ/mol) |
| --- | --- | --- |
| C-H | [CH]=C(C)CC(O)=NC + [H] (hydrogen atom) | 470 |
| C-O | C=C(C)C[C]=NC + [OH] (hydroxyl radical) | 440 |
| C-C | C=[C]CC(O)=NC + [CH3] (methyl radical) | 418 |
| O-H | C=C(C)CC([O])=NC + [H] (hydrogen atom) | 396 |
| C-C | C=[C]C + [CH2]C(O)=NC | 380 |
| C-H | [CH2]C(=C)CC(O)=NC + [H] (hydrogen atom) | 374 |
| C-H | [CH2]N=C(O)CC(=C)C + [H] (hydrogen atom) | 373 |
| C-H | C=C(C)[CH]C(O)=NC + [H] (hydrogen atom) | 354 |
| C-C | [CH2]C(=C)C + CN=[C]O | 339 |
| C-N | C=C(C)CC(=[N])O + [CH3] (methyl radical) | 334 |

**C=CC(Cc1ccc(N)cc1)=NC**

| bond | radicals formed | bond dissociation enthalpy (kJ/mol) |
| --- | --- | --- |
| C-H | C=CC(Cc1c[c]c(N)cc1)=NC + [H] (hydrogen atom) | 473 |
| C-H | C=CC(Cc1[c]cc(N)cc1)=NC + [H] (hydrogen atom) | 470 |
| C-H | [CH]=CC(Cc1ccc(N)cc1)=NC + [H] (hydrogen atom) | 465 |
| C-N | C=CC(Cc1cc[c]cc1)=NC + [NH2] (amino radical) | 436 |
| C-H | C=[C]C(Cc1ccc(N)cc1)=NC + [H] (hydrogen atom) | 429 |
| C-C | [CH]=C (vinyl radical) + CN=[C]Cc1ccc(N)cc1 | 418 |
| C-C | [CH2]C(C=C)=NC + Nc1cc[c]cc1 | 394 |
| N-H | C=CC(Cc1ccc([NH])cc1)=NC + [H] (hydrogen atom) | 378 |
| C-H | C=CC([CH]c1ccc(N)cc1)=NC + [H] (hydrogen atom) | 353 |
| C-H | [CH2]N=C(C=C)Cc1ccc(N)cc1 + [H] (hydrogen atom) | 344 |
| C-N | C=CC(=[N])Cc1ccc(N)cc1 + [CH3] (methyl radical) | 304 |
| C-C | C=C[C]=NC + [CH2]c1ccc(N)cc1 | 303 |

**C=CCC(=NC)C(=C)C**

| bond | radicals formed | bond dissociation enthalpy (kJ/mol) |
| --- | --- | --- |
| C-H | [CH]=CCC(=NC)C(=C)C + [H] (hydrogen atom) | 467 |
| C-H | [CH]=C(C)C(CC=C)=NC + [H] (hydrogen atom) | 464 |
| C-H | C=[C]CC(=NC)C(=C)C + [H] (hydrogen atom) | 449 |
| C-C | C=CC[C]=NC + C=[C]C | 410 |
| C-C | C=[C]C(CC=C)=NC + [CH3] (methyl radical) | 393 |
| C-C | [CH]=C (vinyl radical) + [CH2]C(=NC)C(=C)C | 382 |
| C-H | [CH2]C(=C)C(CC=C)=NC + [H] (hydrogen atom) | 378 |
| C-H | [CH2]N=C(CC=C)C(=C)C + [H] (hydrogen atom) | 347 |
| C-H | C=C[CH]C(=NC)C(=C)C + [H] (hydrogen atom) | 342 |
| C-N | C=CCC(=[N])C(=C)C + [CH3] (methyl radical) | 306 |
| C-C | [CH2]C=C (allyl radical) + C=C(C)[C]=NC | 299 |